**Tautomeric equilibria (computed, isolated molecules, 298.15 K, ±0.014 to 0.04 eV)**

tautomer A: tautomer B; ΔH (A to B) (eV); ΔG (A to B) (eV)
- N#Cc1nc(=N)[nH][nH]1: N#Cc1nnc(N)[nH]1; -0.851; -0.864
- N#Cc1nc(N)n[nH]1: N#Cc1nnc(N)[nH]1; 0.292; 0.283
- N#Cc1n[nH]c(N)n1: N#Cc1nnc(N)[nH]1; 0.315; 0.310
- N#Cc1n[nH]c(=N)[nH]1: N#Cc1nnc(N)[nH]1; -0.340; -0.326
- N#Cc1n[nH]c(=NS(=O)(=O)c2nnns2)nc1C(F)(F)[N+](=O)[O-]: N#Cc1nnc(NS(=O)(=O)c2nnns2)nc1C(F)(F)[N+](=O)[O-]; -0.179; -0.185
- N#Cc1nnc(=NS(=O)(=O)c2nnns2)[nH]c1C(F)(F)[N+](=O)[O-]: N#Cc1nnc(NS(=O)(=O)c2nnns2)nc1C(F)(F)[N+](=O)[O-]; -0.839; -0.827
- N#Cc1ncn[nH]1: N#Cc1nnc[nH]1; 0.232; 0.229
- N#Cc1nc[nH]n1: N#Cc1nnc[nH]1; 0.285; 0.280